**Bond lengths and angles of CC(=O)N[C@H]1CCC=C[C@@H]1Cl, computed (isolated molecules, atoms numbered as in the SMILES, hydrogens last)**

bond	length (Å)
C1-C2	1.508
C2=O3	1.219
C2-N4	1.363
N4-C5	1.450
C5-C6	1.525
C6-C7	1.523
C7-C8	1.500
C8=C9	1.334
C9-C10	1.497
C10-Cl11	1.805
C10-C5	1.516

angle	value (degrees)
C1-C2-O3	122.3
C1-C2-N4	115.7
O3-C2-N4	122.0
C2-N4-C5	120.1
N4-C5-C6	112.1
N4-C5-C10	109.9
C6-C5-C10	108.4
C5-C6-C7	109.8
C6-C7-C8	111.4
C7-C8-C9	123.3
C8-C9-C10	122.5
C9-C10-Cl11	109.5
C9-C10-C5	111.8
Cl11-C10-C5	110.2